**Computed reaction energies (gas phase, 298.15 K, ±3 kJ/mol)**

reaction                                                 type                                ΔH (kJ/mol)  Gibbs energy of reaction (kJ/mol)  log10 K
COCC(N)(C#N)CF + ClCl → COCC(N)(C#N)C(F)Cl + Cl          chlorination of a saturated carbon  -124         -121                               21.1
COCC(N)(C#N)CF + ClCl → N#CC(N)(CF)COCCl + Cl            chlorination of a saturated carbon  -132         -129                               22.6
COCC(N)C#N + C → C#N + COCC(C)N                          exchange of groups with methane     26           26                                 -4.5
COCC(N)C#N + ClCl → COC(Cl)C(N)C#N + Cl                  chlorination of a saturated carbon  -136         -132                               23.2
CP(C)C(C)(N)C#N + ClCl → CP(CCl)C(C)(N)C#N + Cl          chlorination of a saturated carbon  -105         -104                               18.1
CP(C)C(C)(N)C#N + O → CP(C)C(C)(N)C(N)=O                 addition of water to the C≡N bond   -88          -38                                6.7
CS(=O)(=O)CC(N)C#N + ClCl → CS(=O)(=O)C(Cl)C(N)C#N + Cl  chlorination of a saturated carbon  -102         -101                               17.6
CS(=O)(=O)CC(N)C#N + O → CS(=O)(=O)CC(N)C(N)=O           addition of water to the C≡N bond   -103         -53                                9.3
N#CC(N)(C#N)CCl + C → CCCl + N#CC(N)C#N                  exchange of groups with methane     14           4                                  -0.6
N#CC(N)(C#N)CCl + C → CC(N)(C#N)C#N + CCl                exchange of groups with methane     4            -2                                 0.4
N#CC(N)(C=O)CCF + C → CCC(N)(C#N)C=O + CF                exchange of groups with methane     24           16                                 -2.8
N#CC(N)(C=O)CCF + NO → N#CC(N)(C=NO)CCF + O              oxime formation                     -48          -42                                7.4
N#CC(N)(CF)CF + C → CC#N + NC(CF)CF                      exchange of groups with methane     -6           -11                                2.0
N#CC(N)(CF)CF + O → NC(=O)C(N)(CF)CF                     addition of water to the C≡N bond   -97          -47                                8.2
N#CC(N)(N)CB(O)O + ClCl → N#CC(N)(N)C(Cl)B(O)O + Cl      chlorination of a saturated carbon  -113         -110                               19.3
N#CC(N)(N)CB(O)O + C → CC#N + NC(N)CB(O)O                exchange of groups with methane     2            -4                                 0.7